Electron affinities of radicals, computed (isolated molecules, 298.15 K, ±2 kJ/mol)

radical               anion                  electron affinity (kJ/mol)
C#C[C](N)C(=O)OCC=O   C#C[C-](N)C(=O)OCC=O   171.9
C#CC([NH])C(=O)OCC=O  C#CC([NH-])C(=O)OCC=O  181.9
COOCc1ccc([NH])cc1    COOCc1ccc([NH-])cc1    183.6
C#CC(N)C(=O)O[CH]C=O  C#CC(N)C(=O)O[CH-]C=O  221.1
[C]#CC(N)C(=O)OCC=O   [C-]#CC(N)C(=O)OCC=O   346.3